Computed proton affinities (isolated molecules, 298.15 K, ±0.03 eV):

**Cc1ccc(CSc2cccc3ccccc23)[nH]1**

| ion formed | atom | proton affinity (eV) |
| --- | --- | --- |
| Cc1ccc(C[SH+]c2cccc3ccccc23)[nH]1 | S | 9.068 |

**Cc1ccc(Cc2[nH]cnc2C(=O)O)c(C(=O)O)c1C=NO**

| ion formed | atom | proton affinity (eV) |
| --- | --- | --- |
| Cc1ccc(Cc2[nH]c[nH+]c2C(=O)O)c(C(=O)O)c1C=NO | N | 10.086 |
| Cc1ccc(Cc2[nH]cnc2C(=O)O)c(C(O)=[OH+])c1C=NO | O | 9.475 |
| Cc1ccc(Cc2[nH]cnc2C(O)=[OH+])c(C(=O)O)c1C=NO | O | 9.354 |
| Cc1ccc(Cc2[nH]cnc2C(=O)O)c(C(=O)O)c1C=[NH+]O | N | 9.304 |
| Cc1ccc(Cc2[nH]cnc2C(=O)[OH2+])c(C(=O)O)c1C=NO | O | 8.522 |

**Cc1ccc(F)cc1NOC(F)(F)F**

| ion formed | atom | proton affinity (eV) |
| --- | --- | --- |
| Cc1ccc(F)cc1[NH2+]OC(F)(F)F | N | 8.428 |

**Cc1ccc(N(C)C)c([Si](C)(C)C)c1**

| ion formed | atom | proton affinity (eV) |
| --- | --- | --- |
| Cc1ccc([NH+](C)C)c([Si](C)(C)C)c1 | N | 10.052 |

**Cc1ccc(NC(=O)CN=Cc2ccncc2)c([N+](=O)[O-])c1Cl**

| ion formed | atom | proton affinity (eV) |
| --- | --- | --- |
| Cc1ccc(NC(=O)CN=Cc2cc[nH+]cc2)c([N+](=O)[O-])c1Cl | N | 9.795 |
| Cc1ccc(NC(=O)C[NH+]=Cc2ccncc2)c([N+](=O)[O-])c1Cl | N | 9.511 |
| Cc1ccc(NC(=[OH+])CN=Cc2ccncc2)c([N+](=O)[O-])c1Cl | O | 9.206 |

**Cc1ccc(NN)c(COC(F)(F)F)c1**

| ion formed | atom | proton affinity (eV) |
| --- | --- | --- |
| Cc1ccc(N[NH3+])c(COC(F)(F)F)c1 | N | 9.401 |
| Cc1ccc([NH2+]N)c(COC(F)(F)F)c1 | N | 9.384 |